## Calculated conformers (isolated molecules, atoms numbered as in the SMILES, hydrogens last, machine-learned potential, ±0.1 kcal/mol)

### O=C(N[C@]12CCCCS[C@H]1CCCC2)c1nccs1

{"conformer": "1", "shape": "O1-C2-N3-C4 3°; C2-N3-C4-C5 -64°; O1-C2-C15-N16 -178°; N3 on C4 axial; C5 on C4 equatorial; S9 on C10 axial", "energy_above_the_lowest_kcal_per_mol": 0.00}
{"conformer": "2", "shape": "O1-C2-N3-C4 -2°; C2-N3-C4-C5 -62°; O1-C2-C15-N16 179°; N3 on C4 axial; C5 on C4 equatorial; S9 on C10 axial", "energy_above_the_lowest_kcal_per_mol": 2.71}
{"conformer": "3", "shape": "O1-C2-N3-C4 -8°; C2-N3-C4-C5 -55°; O1-C2-C15-N16 177°", "energy_above_the_lowest_kcal_per_mol": 5.85}
{"conformer": "4", "shape": "O1-C2-N3-C4 -8°; C2-N3-C4-C5 -59°; O1-C2-C15-N16 178°", "energy_above_the_lowest_kcal_per_mol": 6.68}

### O=C(N[C@]12CCCCS[C@@H]1CCCC2)c1nccs1

{"conformer": "1", "shape": "O1-C2-N3-C4 -7°; C2-N3-C4-C5 -60°; O1-C2-C15-N16 178°; N3 on C4 axial; C5 on C4 equatorial; S9 on C10 equatorial", "energy_above_the_lowest_kcal_per_mol": 0.00}
{"conformer": "2", "shape": "O1-C2-N3-C4 -7°; C2-N3-C4-C5 -63°; O1-C2-C15-N16 180°; N3 on C4 axial; C5 on C4 equatorial; S9 on C10 equatorial", "energy_above_the_lowest_kcal_per_mol": 1.91}
{"conformer": "3", "shape": "O1-C2-N3-C4 -2°; C2-N3-C4-C5 -58°; O1-C2-C15-N16 177°", "energy_above_the_lowest_kcal_per_mol": 5.27}
{"conformer": "4", "shape": "O1-C2-N3-C4 -8°; C2-N3-C4-C5 -56°; O1-C2-C15-N16 178°", "energy_above_the_lowest_kcal_per_mol": 5.72}
{"conformer": "5", "shape": "O1-C2-N3-C4 -5°; C2-N3-C4-C5 -65°; O1-C2-C15-N16 179°", "energy_above_the_lowest_kcal_per_mol": 6.84}

### O=C(N[C@]12CCCN[C@@H]1CCCCNC2)c1ccsc1

{"conformer": "1", "shape": "O1-C2-N3-C4 -4°; C2-N3-C4-C5 -70°; O1-C2-C16-C17 -169°; N3 on C4 axial; C15 on C4 equatorial; C10 on C9 equatorial", "energy_above_the_lowest_kcal_per_mol": 0.00}
{"conformer": "2", "shape": "O1-C2-N3-C4 -4°; C2-N3-C4-C5 -68°; O1-C2-C16-C17 17°; N3 on C4 axial; C15 on C4 equatorial; C10 on C9 equatorial", "energy_above_the_lowest_kcal_per_mol": 0.07}
{"conformer": "3", "shape": "O1-C2-N3-C4 2°; C2-N3-C4-C5 -81°; O1-C2-C16-C17 15°; N3 on C4 axial; C15 on C4 equatorial; C10 on C9 equatorial", "energy_above_the_lowest_kcal_per_mol": 0.12}
{"conformer": "4", "shape": "O1-C2-N3-C4 -1°; C2-N3-C4-C5 -80°; O1-C2-C16-C17 5°; N3 on C4 axial; C15 on C4 equatorial; C10 on C9 equatorial", "energy_above_the_lowest_kcal_per_mol": 0.46}
{"conformer": "5", "shape": "O1-C2-N3-C4 -11°; C2-N3-C4-C5 -65°; O1-C2-C16-C17 -172°; N3 on C4 axial; C15 on C4 equatorial; C10 on C9 equatorial; hydrogen bond N14-H···O1 2.29 Å", "energy_above_the_lowest_kcal_per_mol": 4.20}